# Reaction energies (calculated, isolated molecules, 298.15 K, ±2 kJ/mol)

reaction: heat of reaction (kJ/mol); Gibbs energy of reaction (kJ/mol)
- N#CCCCCl + C = CC#N + CCCCl: 7.9; 2.6
- N#CCCCCl + O = N#CCCCO + Cl: 22.7; 23.9
- N#CCCCCl + O = NC(=O)CCCCl: -75.7; -29.7
- N#CCCCCl + C = C#N + CCCCCl: 41.8; 39.3
- N#CCCCCl = C=CCC#N + Cl: 65.4; 21.3
- N#CCCCCl + ClCl = N#CCCC(Cl)Cl + Cl: -110.5; -107.9
- N#CCCCCl + ClCl = N#CC(Cl)CCCl + Cl: -99.0; -96.6
- N#CCCCO + C = CC#N + CCCO: 13.3; 8.3
- N#CCCCO = C=CCC#N + O: 42.7; -2.6
- N#CCCCO + ClCl = N#CC(Cl)CCO + Cl: -100.5; -98.3
- N#CCCCO + O = NC(=O)CCCO: -74.5; -24.6
- N#CCCCO + ClCl = N#CCCC(O)Cl + Cl: -140.2; -137.1
- N#CCCCO = N#CCCC=O + [H][H]: 76.1; 39.6
- N#CCCCO + C = C#N + CCCCO: 47.3; 45.3
- N#CCCF + ClCl = N#CC(Cl)CF + Cl: -92.3; -90.2
- N#CCCF + O = NC(=O)CCF: -78.7; -31.0
- N#CCCF + C = C#N + CCCF: 32.3; 31.2
- N#CCCF + C = CC#N + CCF: -2.1; -6.3
- N#CCCF + ClCl = N#CCC(F)Cl + Cl: -121.5; -119.0
- N#CCCS + O = NC(=O)CCS: -77.8; -31.5
- N#CCCS + ClCl = N#CCC(S)Cl + Cl: -110.1; -107.4
- N#CCCS + C = CC#N + CCS: 5.4; 0.0
- N#CCCS + ClCl = N#CC(Cl)CS + Cl: -100.8; -98.7
- N#CCCS + C = CCC#N + CS: 11.6; 2.9
- N#CCCc1ccco1 + ClCl = N#CCCc1ccc(Cl)o1 + Cl: -110.1; -106.4
- N#CCCc1ccco1 + ClCl = N#CCC(Cl)c1ccco1 + Cl: -113.1; -109.5
- N#CCCc1ccco1 + O[N+](=O)[O-] = N#CCCc1cc([N+](=O)[O-])co1 + O: -110.6; -104.7
- N#CCCc1ccco1 + ClCl = N#CC(Cl)Cc1ccco1 + Cl: -99.8; -96.5
- N#CCCc1ccco1 + C = CC#N + CCc1ccco1: 6.5; 2.0
- N#CCCc1ccco1 + C = CCC#N + Cc1ccco1: 7.8; 0.0
- N#CCCc1ccco1 + ClCl = N#CCCc1occc1Cl + Cl: -110.5; -108.3
- N#CCCc1ccco1 + O = NC(=O)CCc1ccco1: -74.6; -25.5
- N#CCCc1cccs1 + O[N+](=O)[O-] = N#CCCc1ccc([N+](=O)[O-])s1 + O: -109.8; -103.7
- N#CCCc1cccs1 + O = NC(=O)CCc1cccs1: -76.0; -28.3
- N#CCCc1cccs1 + C = CC#N + CCc1cccs1: 6.3; 0.2
- N#CCCc1cccs1 + ClCl = N#CCC(Cl)c1cccs1 + Cl: -115.2; -112.6
- N#CCCc1cccs1 + ClCl = N#CC(Cl)Cc1cccs1 + Cl: -101.3; -99.2
- N#CCCc1cccs1 + ClCl = N#CCCc1ccc(Cl)s1 + Cl: -105.3; -103.5
- N#CCCc1cccs1 + C = C#N + CCCc1cccs1: 37.9; 36.2
- N#CCCc1cccs1 + ClCl = N#CCCc1cc(Cl)cs1 + Cl: -114.5; -112.4
- NC(=O)CCCCO = NC(=O)CCCC=O + [H][H]: 77.7; 40.5
- NC(=O)CCCCO + ClCl = NC(=O)CCCC(O)Cl + Cl: -148.3; -142.0
- NC(=O)CCCCO + C = CCCC(N)=O + CCO: 23.7; 7.9
- NC(=O)CCCCO + C = CCC(N)=O + CCCO: 25.3; 8.5
- NC(=O)CCCCO = C=CCCC(N)=O + O: 47.3; -5.8
- NC(=O)CCCCO + ClCl = NC(=O)CCC(Cl)CO + Cl: -129.0; -130.2
- NC(=O)CCCCO + O = N + O=C(O)CCCCO: 6.5; 7.9
- NC(=O)CCCCl + ClCl = NC(=O)CCC(Cl)Cl + Cl: -114.8; -112.0
- NC(=O)CCCCl + ClCl = NC(=O)CC(Cl)CCl + Cl: -120.7; -117.5
- NC(=O)CCCCl = C=CCC(N)=O + Cl: 71.6; 26.8
- NC(=O)CCCCl + C = CCC(N)=O + CCCl: 16.8; 5.1
- NC(=O)CCCCl + O = N + O=C(O)CCCCl: 4.2; 5.9
- NC(=O)CCCCl + O = NC(=O)CCCO + Cl: 23.9; 29.1
- NC(=O)CCCCl + C = CCCCCl + NC=O: 41.3; 31.8
- NC(=O)CCCl + C = CC(N)=O + CCCl: 9.1; -4.1
- NC(=O)CCCl + O = NC(=O)CCO + Cl: 13.1; 15.7
- NC(=O)CCCl + O = N + O=C(O)CCCl: 4.3; 3.6
- NC(=O)CCCl + ClCl = NC(=O)C(Cl)CCl + Cl: -116.2; -112.7
- NC(=O)CCCl + ClCl = NC(=O)CC(Cl)Cl + Cl: -112.1; -109.9
- NC(=O)CCCl + C = CCC(N)=O + CCl: 17.3; 8.7
- NC(=O)CCCl = C=CC(N)=O + Cl: 59.9; 12.9
- NC(=O)CCF + ClCl = NC(=O)CC(F)Cl + Cl: -127.0; -125.3
- NC(=O)CCF + C = CCC(N)=O + CF: 25.0; 15.9
- NC(=O)CCF + ClCl = NC(=O)C(Cl)CF + Cl: -113.0; -110.7
- NC(=O)CCF + O = N + O=C(O)CCF: 6.3; 4.9
- NC(=O)CCF + C = CCCF + NC=O: 34.8; 24.9
- NC(=O)CCO + C = CCC(N)=O + CO: 35.2; 23.1
- NC(=O)CCO = C=CC(N)=O + O: 46.8; -2.8
- NC(=O)CCO + ClCl = NC(=O)CC(O)Cl + Cl: -144.3; -139.1
- NC(=O)CCO + O = N + O=C(O)CCO: 5.4; 7.3
- NC(=O)CCO + ClCl = NC(=O)C(Cl)CO + Cl: -119.5; -114.4
- NC(=O)CCO = NC(=O)CC=O + [H][H]: 82.0; 45.6
- NC(=O)CCO + C = CC(N)=O + CCO: 22.9; 8.9
- NC(=O)CCON=O + O = NC(=O)CCO + O=NO: 10.4; 6.2
- NC(=O)CCON=O + ClCl = NC(=O)C(Cl)CON=O + Cl: -118.0; -115.0
- NC(=O)CCON=O + C = CCCON=O + NC=O: 32.7; 22.6
- NC(=O)CCON=O + C = CC(N)=O + CCON=O: 8.6; -6.3
- NC(=O)CCON=O + O = N + O=NOCCC(=O)O: 3.6; 4.5
- NC(=O)CCON=O + ClCl = NC(=O)CC(Cl)ON=O + Cl: -130.3; -128.8